Computed isomers (gas phase, 298.15 K):

C11H17NO (±2 kJ/mol)

isomer: relative enthalpy (kJ/mol)
- CC(=O)C[C@@H]1CC[C@@H](CC#N)CC1: 0
- NC[C@@H]1CC[C@@H](c2ccco2)CC1: 64
- CC#C[C@@H]1CC[C@H](NC(C)=O)CC1: 91
- C#CC[C@@H]1CC[C@@H](NC(C)=O)CC1: 104
- C=C[C@H](C[C@@H](C=C)C(N)=O)C(=C)C: 127
- CN(C)[C@H]1CC[C@H](c2ccco2)C1: 128
- C=CC[C@H](C=C)C[C@H](C=C)C(N)=O: 144
- C=CC(C=C)C[C@H](C=C)NC(C)=O: 154
- C=C[C@H](CC#N)C[C@H](C=C)CCO: 172
- C=C[C@H](CC#N)OC/C=C/C(C)C: 191
- C=C[C@H](OC/C=C/CC#N)C(C)C: 193
- Cc1ccc(CC[N+](C)(C)[O-])cc1: 246

C10H21NO (±2 kJ/mol)

- CC(=O)NCC[C@H](C)C(C)(C)C: 0
- CCCC(=O)N(C)CC(C)(C)C: 23
- CC(C)CC(=O)N(C)CC(C)C: 24
- CN(/C=C/C(C)(C)C)CCCO: 152

C11H17N7O3S (±1.3 kJ/mol)

- CS[C@H](NO)O[C@H](Cc1nnn[nH]1)Cc1c[nH]cc1C(N)=O: 0
- CS[C@H](NO)O[C@@H](Cc1nnn[nH]1)Cc1c[nH]cc1C(N)=O: 1

C9H16N2O (±0.9 kJ/mol)

- O/N=C/[C@]12CCCC[C@H]1NCC2: 0
- O/N=C\[C@]12CCCC[C@H]1NCC2: 7
- O/N=C/[C@]12CCCC[C@@H]1NCC2: 10
- O/N=C\[C@]12CCCC[C@@H]1NCC2: 14

C14H17N3O2S (±4 kJ/mol)

- NC(=O)c1ccc(C=O)c(N[C@]23CCCC[C@H]2SC3)n1: 0
- O=C(Nc1cccc2c1CCN2)[C@H]1C[C@@H]2SCO[C@@H]2N1: 56
- Cc1ccnc(C)c1N(CS(C)(=O)=O)c1ccccn1: 89
- Cc1nc(C=O)c(CNc2cc[nH]c2)cc1O[C@H](C)S: 152

C12H11N3O3S (±3 kJ/mol)

- NC(=O)c1c(CSc2ccccn2)c[nH]c1C(=O)O: 0
- O=CCOC(=O)c1cccc(CSc2ncc[nH]2)n1: 169
- COc1ncnnc1CC(=O)c1sccc1C(C)=O: 284
- O=C(c1cnoc1)[C@H]1Oc2ccnnc2CCCS1: 450
- C=Cc1cc([N+](=O)[O-])c(S)nc1[C@](C#N)(C=C)CO: 575
- Cc1scc2c1CC[C@H]2/N=C/c1conc1[N+](=O)[O-]: 645

C6H5F3O2 (±2 kJ/mol)

- C=C(/C=C/C=O)OC(F)(F)F: 0
- O=C[C@H]1C=C(OC(F)(F)F)C1: 48
- CC(=O)OC#CCC(F)(F)F: 54
- CC(=O)C#CCOC(F)(F)F: 70
- COC(=O)[C@H]1C=C1C(F)(F)F: 105
- CC#C[C@H]1O[C@@H]1OC(F)(F)F: 148

C9H7ClFN (±0.9 kJ/mol)

- Fc1ccc(/C=C/C=N/Cl)cc1: 0
- Fc1ccc(/C=C/C=N\Cl)cc1: 3
- Fc1ccc(/C=C\C=N\Cl)cc1: 12
- Fc1ccc(/C=C\C=N/Cl)cc1: 15